A relaxed molecule: calculated positions (Å); atoms in the order of the SMILES, hydrogens last

**NCC#Cc1ccncc1**

18
NCC#Cc1ccncc1
N -2.212 -0.897 -3.130
C -0.824 -1.252 -2.842
C -0.306 -0.739 -1.567
C 0.065 -0.291 -0.506
C 0.502 0.231 0.751
C 1.093 1.493 0.845
C 1.495 1.952 2.092
N 1.351 1.259 3.225
C 0.786 0.054 3.124
C 0.350 -0.501 1.929
H -2.312 0.110 -3.128
H -2.810 -1.242 -2.390
H -0.201 -0.884 -3.656
H -0.740 -2.338 -2.851
H 1.235 2.099 -0.037
H 1.954 2.927 2.187
H 0.676 -0.498 4.048
H -0.101 -1.483 1.909